Distorted molecules, calculated positions (Å) and forces (kcal/mol/Å, ±0.2). Atoms in the order of the SMILES, hydrogens last

**CCC(=O)N(C)C[Si](C)(C)C**

Energy above the relaxed shape: 112.6 kcal/mol

atom  x (Å)   y (Å)   z (Å)   Fx (kcal/mol/Å)  Fy (kcal/mol/Å)  Fz (kcal/mol/Å)
C1    3.096   0.745   -2.526  42.4             73.2             102.9
C2    1.582   0.930   -2.378  109.7            -45.1            115.5
C3    1.264   0.799   -0.843  175.7            -11.6            -53.9
O4    2.073   0.592   0.082   -1.6             -10.0            -33.4
N5    0.102   1.104   -0.609  -229.3           22.0             13.5
C6    -1.014  1.297   -1.558  -81.2            39.3             67.5
C7    -0.396  0.903   0.663   -41.0            37.4             174.2
Si8   -1.015  -0.770  1.501   77.3             -8.5             -11.3
C9    -1.499  -0.550  3.333   -2.9             -55.1            -37.8
C10   0.606   -1.969  1.322   -90.5            31.0             21.9
C11   -2.338  -1.482  0.494   -101.2           -19.0            24.5
H12   3.624   -0.118  -2.037  -26.1            12.5             -18.4
H13   3.686   1.739   -1.843  -39.9            -64.4            -50.0
H14   3.304   0.915   -3.518  26.0             0.0              -50.9
H15   1.327   1.833   -2.722  -30.1            71.0             -33.0
H16   1.217   0.124   -2.842  -51.4            -61.6            -47.1
H17   -0.890  0.805   -2.419  23.0             -29.3            -78.5
H18   -1.268  2.391   -1.677  14.9             -25.9            -2.6
H19   -2.161  0.845   -1.261  79.8             20.9             3.6
H20   0.395   1.280   1.525   -39.5            -17.6            -52.4
H21   -1.367  1.549   0.938   47.2             -15.8            -26.4
H22   -2.421  -0.051  3.441   -14.1            31.5             11.0
H23   -1.729  -1.542  3.769   2.2              0.1              -14.4
H24   -0.645  -0.293  3.885   18.9             30.3             20.3
H25   0.333   -2.880  1.827   7.2              -17.1            -13.3
H26   1.377   -1.491  1.799   43.2             24.8             33.3
H27   0.843   -1.890  0.302   3.6              -21.2            -33.5
H28   -3.287  -0.808  0.382   30.3             -18.3            23.9
H29   -2.199  -1.526  -0.556  22.7             -21.5            -22.5
H30   -2.767  -2.496  0.979   24.7             48.0             -32.9

**N#Cc1ccc([C@@H]2O[C@@H]2Oc2ccccc2)cc1**

Energy above the relaxed shape: 181.4 kcal/mol

atom  x (Å)   y (Å)   z (Å)   Fx (kcal/mol/Å)  Fy (kcal/mol/Å)  Fz (kcal/mol/Å)
N1    -0.562  -0.928  6.370   -17.4            79.2             -212.5
C2    -0.693  -0.481  5.155   24.4             -105.1           284.0
C3    -1.042  -0.073  3.903   19.9             -16.0            -33.5
C4    -0.842  -1.056  2.840   -40.8            148.2            -19.5
C5    -1.038  -0.562  1.599   -30.4            101.1            92.4
C6    -1.503  0.809   1.385   39.7             -141.4           -223.3
C7    -1.686  1.297   -0.154  -111.7           39.6             101.7
O8    -1.929  0.300   -1.145  4.9              -4.3             -0.9
C9    -0.766  1.113   -1.174  -4.8             63.5             -97.6
O10   0.398   0.598   -0.950  79.5             -2.6             113.4
C11   1.151   -0.119  -1.767  -139.4           0.1              -82.7
C12   2.432   -0.355  -1.715  40.4             29.8             119.5
C13   3.082   -1.042  -2.631  138.9            -63.8            -96.5
C14   2.562   -1.541  -3.877  -255.2           210.2            310.2
C15   1.086   -1.226  -3.967  107.3            31.9             146.0
C16   0.419   -0.573  -2.833  -45.9            -28.4            -122.1
C17   -1.609  1.617   2.294   -35.6            213.9            250.5
C18   -1.350  1.241   3.733   -17.0            5.2              -75.5
H19   -0.594  -1.989  2.974   30.3             -108.3           27.7
H20   -1.055  -1.047  0.778   10.1             -91.4            -122.3
H21   -2.543  2.208   -0.245  62.1             -52.2            9.8
H22   -0.702  1.930   -1.983  -11.7            -33.0            18.3
H23   2.794   -0.089  -0.706  21.5             0.5              -20.2
H24   4.293   -1.127  -2.477  -73.2            -1.3             -6.7
H25   2.930   -1.940  -4.547  163.3            -158.4           -257.2
H26   0.509   -1.464  -4.719  -59.5            -31.8            -93.1
H27   -0.784  -0.312  -3.033  83.0             -19.7            20.1
H28   -1.939  2.754   2.291   15.2             -56.9            -20.8
H29   -1.447  1.955   4.553   2.3              -8.6             -9.0

**C[Si](C)(C)/C=C/C(=O)OCC(=O)O**

Energy above the relaxed shape: 15.4 kcal/mol

atom  x (Å)   y (Å)   z (Å)   Fx (kcal/mol/Å)  Fy (kcal/mol/Å)  Fz (kcal/mol/Å)
C1    3.194   -1.345  -1.403  0.7              0.1              0.3
Si2   1.837   -1.559  -0.140  -0.5             -1.0             -2.5
C3    2.437   -1.061  1.553   0.4              -0.3             0.3
C4    1.250   -3.330  -0.135  0.4              -0.8             0.6
C5    0.405   -0.461  -0.629  -1.8             42.6             59.0
C6    -0.020  0.570   0.239   -78.4            -80.6            -230.8
C7    -1.207  1.367   -0.335  22.8             -3.7             28.4
O8    -1.812  1.241   -1.367  10.8             -5.5             7.1
O9    -1.490  2.335   0.572   -6.5             5.6              -1.4
C10   -2.604  3.132   0.234   -0.5             1.7              0.5
C11   -3.897  2.378   0.445   -0.5             0.4              0.2
O12   -4.003  1.290   0.934   0.0              -0.4             0.1
O13   -4.937  3.122   0.024   0.2              0.2              -0.1
H14   4.040   -1.996  -1.178  0.5              -0.3             -0.1
H15   2.842   -1.591  -2.406  -0.1             -0.1             0.0
H16   3.557   -0.317  -1.420  -0.1             -0.1             0.0
H17   1.657   -1.181  2.305   -0.2             -0.1             0.2
H18   2.771   -0.023  1.573   0.2              0.2              -0.1
H19   3.282   -1.684  1.852   0.0              0.0              0.1
H20   0.450   -3.478  0.592   0.2              0.1              -0.2
H21   0.868   -3.619  -1.115  0.1              0.1              0.1
H22   2.066   -4.008  0.120   -0.2             -0.1             -0.1
H23   -0.103  -0.612  -1.580  -4.0             7.7              5.2
H24   0.343   0.793   1.092   57.1             34.4             133.4
H25   -2.585  3.992   0.898   -0.5             0.1              -0.2
H26   -2.557  3.467   -0.800  -0.1             0.0              0.2
H27   -5.734  2.604   0.193   0.1              -0.2             0.0

**N#CC[C@@H](CC=O)CCc1ccccc1**

Energy above the relaxed shape: 145.5 kcal/mol

atom  x (Å)   y (Å)   z (Å)   Fx (kcal/mol/Å)  Fy (kcal/mol/Å)  Fz (kcal/mol/Å)
N1    -1.380  1.187   -3.836  13.9             -28.2            32.5
C2    -0.869  0.477   -3.051  -41.7            63.5             -79.3
C3    -0.097  -0.282  -2.188  -67.3            -80.8            102.4
C4    0.465   0.502   -1.037  -6.9             95.5             24.7
C5    1.443   1.567   -1.627  6.0              -17.0            -31.8
C6    2.659   0.970   -2.184  47.5             39.4             -15.4
O7    2.930   -0.173  -2.085  10.7             -67.9            1.5
C8    -0.591  1.439   -0.190  -80.7            -31.6            -131.1
C9    -1.784  0.578   0.321   178.9            14.1             130.2
C10   -1.055  -0.495  1.404   -140.5           -52.8            -202.2
C11   -1.247  -2.024  1.082   169.0            194.9            281.3
C12   -0.508  -2.675  2.032   -28.4            98.1             -30.4
C13   0.133   -2.150  3.176   -13.3            -123.9           -14.2
C14   0.035   -0.924  3.496   -2.7             144.6            -33.8
C15   -0.553  0.033   2.425   113.7            -2.0             191.0
H16   0.601   -0.884  -2.652  38.5             -18.9            -26.6
H17   -0.846  -1.159  -1.702  38.4             50.3             -27.1
H18   0.957   -0.111  -0.276  2.8              -2.1             -12.5
H19   1.172   2.263   -2.440  -28.4            -10.4            5.0
H20   1.868   2.257   -0.968  5.6              24.9             43.9
H21   3.494   1.624   -2.657  -32.9            -2.2             10.4
H22   -0.094  2.028   0.500   20.9             19.6             35.4
H23   -1.191  2.216   -0.990  48.4             -40.3            43.2
H24   -2.357  1.160   0.933   -42.9            34.3             30.7
H25   -2.282  0.141   -0.371  -71.9            -67.0            -105.5
H26   -1.638  -2.221  0.296   -112.6           -73.6            -210.9
H27   -0.682  -3.597  1.921   0.2              -175.2           -2.8
H28   0.511   -2.910  3.846   9.2              2.8              1.9
H29   0.611   -0.536  4.317   -8.2             8.4              8.9
H30   -0.203  1.034   2.694   -25.4            3.4              -19.1

**CN(/C=C\C1CCC1)C[C@@H]1CO1**

Energy above the relaxed shape: 142.8 kcal/mol

atom  x (Å)   y (Å)   z (Å)   Fx (kcal/mol/Å)  Fy (kcal/mol/Å)  Fz (kcal/mol/Å)
C1    0.858   1.029   3.080   -151.1           -166.6           16.7
N2    0.383   0.196   1.882   223.0            41.9             -35.3
C3    1.531   0.167   0.868   -46.7            -42.7            -15.4
C4    1.480   -0.269  -0.522  30.9             81.3             205.4
C5    0.350   -0.487  -1.249  -49.5            -52.8            -69.7
C6    0.427   -0.276  -2.741  89.4             -52.2            -71.0
C7    -0.326  -1.710  -2.902  -96.9            120.0            -69.9
C8    0.103   -2.030  -1.570  -125.1           -3.5             92.0
C9    -0.833  -0.291  1.598   -57.6            228.7            63.8
C10   -1.792  0.997   1.065   -4.2             -123.1           -6.9
C11   -1.190  2.101   0.395   -104.9           25.2             -53.3
O12   -1.782  2.235   1.665   9.4              5.6              50.2
H13   0.127   0.426   3.939   60.8             42.2             -33.6
H14   1.856   1.030   3.220   69.7             -10.6            10.5
H15   0.429   1.909   3.020   -38.1            107.3            -4.9
H16   2.526   0.265   1.407   -31.7            0.5              -23.1
H17   2.439   -0.316  -0.849  56.4             -9.5             -38.5
H18   -0.550  0.040   -1.035  -16.1            -0.3             27.1
H19   0.228   0.703   -3.200  -16.2            -11.8            3.8
H20   1.576   -0.533  -3.205  -61.4            17.8             35.8
H21   -0.049  -2.295  -3.695  22.0             -34.0            -42.8
H22   -1.489  -1.382  -3.225  59.3             -29.3            38.8
H23   -0.816  -2.628  -0.890  67.8             34.7             -36.2
H24   0.971   -2.576  -1.618  47.5             -28.1            10.8
H25   -1.285  -0.480  2.480   -39.7            -27.4            70.4
H26   -0.823  -1.043  1.044   -3.0             -143.2           -121.6
H27   -2.765  0.496   0.815   10.0             29.7             -3.9
H28   -0.194  2.248   0.270   63.9             6.1              -1.5
H29   -1.915  2.570   -0.323  32.0             -5.8             2.5

**CSCN(C)/C=C\C(N)=O**

Energy above the relaxed shape: 38.3 kcal/mol

atom  x (Å)   y (Å)   z (Å)   Fx (kcal/mol/Å)  Fy (kcal/mol/Å)  Fz (kcal/mol/Å)
C1    -2.078  -0.967  -1.202  -31.1            11.6             -11.9
S2    -2.688  -1.284  0.394   -21.8            3.9              43.0
C3    -1.113  -1.570  1.268   -42.4            -12.6            8.8
N4    -0.177  -0.618  1.039   119.4            75.1             -52.2
C5    -0.284  0.751   1.537   -89.6            -6.7             8.8
C6    0.931   -0.882  0.193   -15.2            27.7             -30.4
C7    1.679   0.015   -0.643  -49.5            -38.0            65.9
C8    1.324   1.494   -0.911  -2.6             -152.3           19.9
N9    2.295   2.136   -1.401  183.1            75.7             -20.9
O10   0.219   1.878   -0.949  -105.1           39.9             11.6
H11   -3.011  -0.776  -1.758  14.0             -5.6             -4.6
H12   -1.446  -0.115  -1.283  12.9             15.2             1.8
H13   -1.604  -1.856  -1.491  16.8             -23.4            -26.1
H14   -1.305  -1.605  2.317   -16.8            -4.9             19.1
H15   -0.769  -2.519  0.958   14.1             -24.1            -7.7
H16   0.602   1.272   1.696   45.2             6.2              -6.6
H17   -0.978  1.450   0.950   22.1             -29.8            14.6
H18   -0.712  0.641   2.540   -4.8             3.4              -0.5
H19   1.071   -1.981  0.134   9.7              20.2             -4.0
H20   2.523   -0.495  -1.085  3.8              10.4             -5.6
H21   3.301   1.822   -1.131  -61.3            19.0             -18.1
H22   2.192   3.146   -1.476  -1.0             -11.1            -4.8